Conformers (calculated, gas phase, atoms numbered as in the SMILES, hydrogens last, ±0.004 eV)

C[C@H]1[C@@H](C[C@H](NN)NO)CCC[C@@H]1[N+](=O)[O-]

| conformer | shape | energy above the lowest (eV) |
| --- | --- | --- |
| 1 | C2-C3-C4-C5 -150°; C3-C4-C5-N6 -64°; C4-C5-N6-N7 -69°; C5-N6-N7-H26 92°; C4-C5-N8-O9 -165°; C1 on C2 equatorial; C4 on C3 axial; N14 on C13 equatorial | 0.000 |
| 2 | C2-C3-C4-C5 -165°; C3-C4-C5-N6 176°; C4-C5-N6-N7 -179°; C5-N6-N7-H26 40°; C4-C5-N8-O9 70°; C1 on C2 axial; C4 on C3 equatorial; N14 on C13 axial | 0.070 |
| 3 | C2-C3-C4-C5 -156°; C3-C4-C5-N6 -167°; C4-C5-N6-N7 77°; C5-N6-N7-H26 31°; C4-C5-N8-O9 -179°; C1 on C2 axial; C4 on C3 equatorial; N14 on C13 axial | 0.093 |
| 4 | C2-C3-C4-C5 -162°; C3-C4-C5-N6 179°; C4-C5-N6-N7 66°; C5-N6-N7-H26 85°; C4-C5-N8-O9 63°; C1 on C2 axial; C4 on C3 equatorial; N14 on C13 axial | 0.140 |
| 5 | C2-C3-C4-C5 179°; C3-C4-C5-N6 39°; C4-C5-N6-N7 159°; C5-N6-N7-H26 81°; C4-C5-N8-O9 -56°; C1 on C2 equatorial; C4 on C3 axial; N14 on C13 equatorial | 0.149 |

C[C@]12CS[C@H](N)[C@H]1CC[C@H](/C=C\c1cncnn1)C2

| conformer | shape | energy above the lowest (eV) |
| --- | --- | --- |
| 1 | S4-C5-N6-H26 64°; C9-C10-C11-C12 145°; C11-C12-C13-C14 -159°; C1 on C2 equatorial; C3 on C2 axial; C5 on C7 equatorial; C11 on C10 equatorial | 0.000 |
| 2 | S4-C5-N6-H26 66°; C9-C10-C11-C12 109°; C11-C12-C13-C14 -37°; C1 on C2 equatorial; C3 on C2 axial; C5 on C7 equatorial; C11 on C10 equatorial | 0.074 |
| 3 | S4-C5-N6-H26 164°; C9-C10-C11-C12 145°; C11-C12-C13-C14 -162°; C1 on C2 equatorial; C3 on C2 axial; C5 on C7 equatorial; C11 on C10 equatorial | 0.082 |